Reaction thermochemistry (calculated, isolated molecules, 298.15 K, machine-learned potential, ±3 kJ/mol):

reaction: type, ΔH (kJ/mol), ΔG (kJ/mol)
- N#CCNc1cccc(C2CC2)c1 + chlorine (ClCl) ⇌ N#CC(Cl)Nc1cccc(C2CC2)c1 + hydrogen chloride (Cl): chlorination of a saturated carbon, -110.9, -109.4
- N#CCNc1cccc(C2CC2)c1 + chlorine (ClCl) ⇌ N#CCNc1ccc(Cl)c(C2CC2)c1 + hydrogen chloride (Cl): chlorination of the aromatic ring, -119.8, -117.7
- N#CCNc1cccc(C2CC2)c1 + nitric acid (O[N+](=O)[O-]) ⇌ N#CCNc1cccc(C2CC2)c1[N+](=O)[O-] + water (O): nitration of the aromatic ring with nitric acid, -117.2, -109.8
- N#CCNc1cccc(C2CC2)c1 + methane (C) ⇌ hydrogen cyanide (C#N) + CCNc1cccc(C2CC2)c1: exchange of groups with methane, 26.4, 23.4
- N#CCNc1cccc(C2CC2)c1 + hydrogen ([H][H]) ⇌ CC(C)c1cccc(NCC#N)c1: opening of the three-membered ring with hydrogen, -152.9, -120.2
- N#CCNc1cccc(C2CC2)c1 + chlorine (ClCl) ⇌ N#CCNc1cc(C2CC2)ccc1Cl + hydrogen chloride (Cl): chlorination of the aromatic ring, -127.1, -124.5
- N#CCNc1cccc(C2CC2)c1 + methane (C) ⇌ acetonitrile (CC#N) + CNc1cccc(C2CC2)c1: exchange of groups with methane, 0.4, -6.0
- N#CCNc1cccc(C2CC2)c1 + water (O) ⇌ NC(=O)CNc1cccc(C2CC2)c1: addition of water to the C≡N bond, -91.1, -42.6
- COCC(=O)C=CCS(C)(=O)=O + hydrogen bromide (Br) ⇌ COCC(=O)C(Br)CCS(C)(=O)=O: addition of hydrogen bromide to the C=C bond, -63.7, -15.4
- COCC(=O)C=CCS(C)(=O)=O + water (O) ⇌ COCC(=O)C(O)CCS(C)(=O)=O: addition of water to the C=C bond, -47.2, 0.0
- COCC(=O)C=CCS(C)(=O)=O + hydrogen ([H][H]) ⇌ COCC(=O)CCCS(C)(=O)=O: hydrogenation of the C=C bond, -125.2, -86.1
- COCC(=O)C=CCS(C)(=O)=O + hydrogen ([H][H]) ⇌ COCC(O)C=CCS(C)(=O)=O: hydrogenation of the C=O bond, -69.9, -32.1
- COCC(=O)C=CCS(C)(=O)=O + water (O) ⇌ COCC(O)(O)C=CCS(C)(=O)=O: hydration of the carbonyl group, -26.6, 22.2
- COCC(=O)C=CCS(C)(=O)=O + bromine (BrBr) ⇌ COCC(=O)C(Br)C(Br)CS(C)(=O)=O: addition of bromine to the C=C bond, -92.1, -37.6
- COCC(=O)C=CCS(C)(=O)=O + methane (C) ⇌ C=CC(=O)COC + CCS(C)(=O)=O: exchange of groups with methane, 22.1, 8.7
- COCC(=O)C=CCS(C)(=O)=O + hydrogen chloride (Cl) ⇌ COCC(=O)CC(Cl)CS(C)(=O)=O: addition of hydrogen chloride to the C=C bond, -51.7, -3.7
- COC(O)(CN)Cc1ccccc1 ⇌ COC(=CN)Cc1ccccc1 + water (O): loss of water, 71.4, 21.1
- COC(O)(CN)Cc1ccccc1 + chlorine (ClCl) ⇌ COC(O)(CN)Cc1cccc(Cl)c1 + hydrogen chloride (Cl): chlorination of the aromatic ring, -124.6, -121.6
- COC(O)(CN)Cc1ccccc1 + nitric acid (O[N+](=O)[O-]) ⇌ COC(O)(CN)Cc1ccc([N+](=O)[O-])cc1 + water (O): nitration of the aromatic ring with nitric acid, -130.7, -124.1
- COC(O)(CN)Cc1ccccc1 ⇌ COC(=Cc1ccccc1)CN + water (O): loss of water, 74.1, 24.9
- COC(O)(CN)Cc1ccccc1 + chlorine (ClCl) ⇌ COC(O)(Cc1ccccc1)C(N)Cl + hydrogen chloride (Cl): chlorination of a saturated carbon, -139.7, -136.1
- COC(O)(CN)Cc1ccccc1 + chlorine (ClCl) ⇌ COC(O)(CN)Cc1ccc(Cl)cc1 + hydrogen chloride (Cl): chlorination of the aromatic ring, -122.4, -119.6
- COC(O)(CN)Cc1ccccc1 + methane (C) ⇌ ethylamine (CCN) + COC(O)Cc1ccccc1: exchange of groups with methane, 39.8, 27.2
- COC(O)(CN)Cc1ccccc1 + chlorine (ClCl) ⇌ NCC(O)(Cc1ccccc1)OCCl + hydrogen chloride (Cl): chlorination of a saturated carbon, -134.5, -131.2
- Nc1nc(C=O)n[nH]1 + hydrogen cyanide (C#N) ⇌ N#CC(O)c1n[nH]c(N)n1: addition of hydrogen cyanide to the carbonyl group, -56.1, -11.2
- Nc1nc(C=O)n[nH]1 + hydrogen ([H][H]) ⇌ Nc1nc(CO)n[nH]1: hydrogenation of the C=O bond, -79.6, -45.8
- Nc1nc(C=O)n[nH]1 + hydroxylamine (NO) ⇌ Nc1nc(C=NO)n[nH]1 + water (O): oxime formation, -61.1, -52.9
- Nc1nc(C=O)n[nH]1 + water (O) ⇌ Nc1nc(C(O)O)n[nH]1: hydration of the carbonyl group, -28.9, 17.2
- Nc1nc(C=O)n[nH]1 + methanol (CO) ⇌ COC(O)c1n[nH]c(N)n1: addition of methanol to the carbonyl group, -49.6, 2.4
- Nc1nc(C=O)n[nH]1 + methylamine (CN) ⇌ CN=Cc1n[nH]c(N)n1 + water (O): imine formation with methylamine, -25.2, -20.1
- Nc1nc(C=O)n[nH]1 + hydrogen peroxide (OO) ⇌ Nc1nc(C(=O)O)n[nH]1 + water (O): oxidation of the C(=O)-H group with hydrogen peroxide, -358.8, -352.5